Conformers (calculated, gas phase, atoms numbered as in the SMILES, hydrogens last, ±0.4 kJ/mol):

C#C[C@H]1NC(=O)[C@@H]1CC:

conformer: shape, energy above the lowest (kJ/mol)
1: C5-C7-C8-C9 -173°, 0.0
2: C5-C7-C8-C9 73°, 0.1
3: C5-C7-C8-C9 -45°, 1.0

C#Cc1cncc2c1[C@H](C)[C@H](P(C)C)[C@H]2B(O)O:

1: C9-C11-P12-C13 68°; C11-C15-B16-O17 -119°; C15-B16-O17-H34 -179°; C15-B16-O18-H35 3°, 0.0
2: C9-C11-P12-C13 70°; C11-C15-B16-O17 -147°; C15-B16-O17-H34 3°; C15-B16-O18-H35 177°, 1.0
3: C9-C11-P12-C13 -99°; C11-C15-B16-O17 76°; C15-B16-O17-H34 4°; C15-B16-O18-H35 -180°, 3.4
4: C9-C11-P12-C13 61°; C11-C15-B16-O17 -112°; C15-B16-O17-H34 -1°; C15-B16-O18-H35 4°, 8.8
5: C9-C11-P12-C13 -89°; C11-C15-B16-O17 36°; C15-B16-O17-H34 176°; C15-B16-O18-H35 -177°, 16.1

C#Cc1cncc2c1[C@H](C)[C@H](P(C)C)[C@@H]2B(O)O:

1: C9-C11-P12-C13 166°; C11-C15-B16-O17 8°; C15-B16-O17-H34 2°; C15-B16-O18-H35 -179°, 0.0
2: C9-C11-P12-C13 165°; C11-C15-B16-O17 -77°; C15-B16-O17-H34 180°; C15-B16-O18-H35 1°, 16.1
3: C9-C11-P12-C13 165°; C11-C15-B16-O17 95°; C15-B16-O17-H34 -176°; C15-B16-O18-H35 179°, 19.5

C#Cc1cncc2c1[C@H](C)[C@@H](P(C)C)[C@H]2B(O)O:

1: C9-C11-P12-C13 -158°; C11-C15-B16-O17 -111°; C15-B16-O17-H34 -178°; C15-B16-O18-H35 -7°, 0.0
2: C9-C11-P12-C13 -63°; C11-C15-B16-O17 104°; C15-B16-O17-H34 -1°; C15-B16-O18-H35 177°, 1.0
3: C9-C11-P12-C13 -59°; C11-C15-B16-O17 -80°; C15-B16-O17-H34 3°; C15-B16-O18-H35 -178°, 3.3
4: C9-C11-P12-C13 41°; C11-C15-B16-O17 104°; C15-B16-O17-H34 0°; C15-B16-O18-H35 3°, 13.6

C#C[C@H]1[C@H]2CCN[C@H]2CC[C@H]1SCc1cnncc1CO:

1: C10-C11-S12-C13 -96°; C11-S12-C13-C14 59°; S12-C13-C14-C15 -106°; C18-C19-C20-O21 -9°; C19-C20-O21-H42 170°; C2 on C3 axial; C5 on C4 equatorial; N7 on C8 axial; S12 on C11 equatorial, 0.0
2: C10-C11-S12-C13 -79°; C11-S12-C13-C14 -65°; S12-C13-C14-C15 -65°; C18-C19-C20-O21 -116°; C19-C20-O21-H42 59°; C2 on C3 axial; C5 on C4 equatorial; N7 on C8 axial; S12 on C11 equatorial, 0.2
3: C10-C11-S12-C13 -89°; C11-S12-C13-C14 59°; S12-C13-C14-C15 -110°; C18-C19-C20-O21 89°; C19-C20-O21-H42 68°, 3.1
4: C10-C11-S12-C13 49°; C11-S12-C13-C14 -67°; S12-C13-C14-C15 126°; C18-C19-C20-O21 141°; C19-C20-O21-H42 95°; C2 on C3 axial; C5 on C4 equatorial; N7 on C8 axial; S12 on C11 equatorial, 3.5
5: C10-C11-S12-C13 -170°; C11-S12-C13-C14 55°; S12-C13-C14-C15 -107°; C18-C19-C20-O21 -8°; C19-C20-O21-H42 174°, 5.4

C#C[C@H]1[C@H]2CCN[C@H]2CC[C@@H]1SCc1cnncc1CO:

1: C10-C11-S12-C13 147°; C11-S12-C13-C14 -52°; S12-C13-C14-C15 107°; C18-C19-C20-O21 -92°; C19-C20-O21-H42 -66°; C2 on C3 equatorial; C5 on C4 axial; N7 on C8 equatorial; S12 on C11 equatorial, 0.0
2: C10-C11-S12-C13 147°; C11-S12-C13-C14 -51°; S12-C13-C14-C15 108°; C18-C19-C20-O21 -92°; C19-C20-O21-H42 -68°; C2 on C3 equatorial; C5 on C4 axial; N7 on C8 equatorial; S12 on C11 equatorial, 1.1
3: C10-C11-S12-C13 -59°; C11-S12-C13-C14 -165°; S12-C13-C14-C15 -111°; C18-C19-C20-O21 -130°; C19-C20-O21-H42 -142°; C2 on C3 equatorial; C5 on C4 axial; N7 on C8 equatorial; S12 on C11 equatorial, 8.8
4: C10-C11-S12-C13 147°; C11-S12-C13-C14 -49°; S12-C13-C14-C15 118°; C18-C19-C20-O21 147°; C19-C20-O21-H42 90°; C2 on C3 equatorial; C5 on C4 axial; N7 on C8 equatorial; S12 on C11 equatorial, 8.9
5: C10-C11-S12-C13 149°; C11-S12-C13-C14 -57°; S12-C13-C14-C15 104°; C18-C19-C20-O21 120°; C19-C20-O21-H42 174°; C2 on C3 equatorial; C5 on C4 axial; N7 on C8 equatorial; S12 on C11 equatorial, 11.5